## Conformers (calculated, isolated molecules, atoms numbered as in the SMILES, hydrogens last, ±0.4 kJ/mol)

### CNc1c(NO)ccc(S(N)(=O)=O)c1[P@@](C)CCO

conformer: shape, ΔE (kJ/mol)
- 1: C1-N2-C3-C4 75°; C3-C4-N5-O6 153°; C4-N5-O6-H25 125°; C8-C9-S10-N11 120°; C9-S10-N11-H28 61°; hydrogen bond O19-H···O13 1.96 Å, 0.00
- 2: C1-N2-C3-C4 -71°; C3-C4-N5-O6 -59°; C4-N5-O6-H25 64°; C8-C9-S10-N11 121°; C9-S10-N11-H28 -69°; hydrogen bond O19-H···O13 1.95 Å, 12.35
- 3: C1-N2-C3-C4 -81°; C3-C4-N5-O6 146°; C4-N5-O6-H25 122°; C8-C9-S10-N11 114°; C9-S10-N11-H28 -143°; hydrogen bond N2-H···O19 2.03 Å, 20.98
- 4: C1-N2-C3-C4 -76°; C3-C4-N5-O6 -153°; C4-N5-O6-H25 -126°; C8-C9-S10-N11 8°; C9-S10-N11-H28 110°; hydrogen bond O19-H···O13 1.95 Å, 23.35
- 5: C1-N2-C3-C4 69°; C3-C4-N5-O6 152°; C4-N5-O6-H25 125°; C8-C9-S10-N11 -4°; C9-S10-N11-H28 -116°; hydrogen bond N2-H···O19 2.13 Å, 33.46

### CC(=O)OCC(=S)CCl

- 1: C1-C2-O4-C5 -175°; C2-O4-C5-C6 74°; O4-C5-C6-S7 11°; C5-C6-C8-Cl9 -46°, 0.00
- 2: C1-C2-O4-C5 174°; C2-O4-C5-C6 -86°; O4-C5-C6-S7 13°; C5-C6-C8-Cl9 -46°, 3.36
- 3: C1-C2-O4-C5 -177°; C2-O4-C5-C6 158°; O4-C5-C6-S7 144°; C5-C6-C8-Cl9 -55°, 3.74
- 4: C1-C2-O4-C5 177°; C2-O4-C5-C6 70°; O4-C5-C6-S7 -156°; C5-C6-C8-Cl9 59°, 4.14
- 5: C1-C2-O4-C5 180°; C2-O4-C5-C6 91°; O4-C5-C6-S7 139°; C5-C6-C8-Cl9 80°, 7.74

16
CC(=O)OCC(=S)CCl conformer 1, 0.00 kJ/mol
C -1.911 -1.826 -1.352
C -0.928 -0.730 -1.089
O -1.005 0.404 -1.482
O 0.095 -1.175 -0.322
C 1.012 -0.172 0.070
C 0.478 0.739 1.147
S -0.876 0.465 1.982
C 1.267 1.998 1.359
Cl 3.030 1.695 1.430
H -2.388 -2.096 -0.412
H -2.654 -1.482 -2.061
H -1.397 -2.706 -1.731
H 1.887 -0.695 0.451
H 1.314 0.432 -0.787
H 1.100 2.666 0.515
H 0.976 2.483 2.282

16
CC(=O)OCC(=S)CCl conformer 2, 3.36 kJ/mol
C 0.412 -2.913 0.656
C 0.273 -1.691 -0.194
O 0.884 -1.456 -1.201
O -0.651 -0.847 0.331
C -0.766 0.402 -0.322
C 0.213 1.424 0.192
S 1.469 1.075 1.144
C -0.090 2.848 -0.182
Cl -0.513 3.031 -1.911
H 0.926 -3.686 0.096
H 0.998 -2.650 1.536
H -0.562 -3.258 0.992
H -0.619 0.289 -1.397
H -1.782 0.754 -0.144
H 0.763 3.484 0.021
H -0.954 3.194 0.384

16
CC(=O)OCC(=S)CCl conformer 3, 3.74 kJ/mol
C -0.400 -1.343 2.279
C -0.229 -1.463 0.797
O -0.578 -2.388 0.115
O 0.377 -0.361 0.294
C 0.529 -0.354 -1.129
C 0.700 1.069 -1.576
S 1.681 1.460 -2.800
C -0.107 2.107 -0.853
Cl -1.847 1.695 -0.910
H -1.122 -0.555 2.489
H 0.542 -1.065 2.744
H -0.759 -2.285 2.677
H 1.388 -0.952 -1.421
H -0.365 -0.776 -1.591
H 0.170 2.134 0.198
H 0.021 3.078 -1.315

16
CC(=O)OCC(=S)CCl conformer 4, 4.14 kJ/mol
C 1.670 1.677 -1.019
C 0.341 1.016 -0.816
O -0.392 0.613 -1.681
O 0.057 0.896 0.498
C -1.223 0.325 0.782
C -1.327 -1.145 0.457
S -2.761 -1.826 0.158
C -0.064 -1.952 0.491
Cl 0.669 -1.863 2.122
H 1.851 1.803 -2.080
H 1.686 2.638 -0.511
H 2.449 1.059 -0.577
H -1.348 0.453 1.856
H -2.005 0.862 0.252
H 0.672 -1.563 -0.209
H -0.275 -2.993 0.279

### CN(C)/C=C/C=C/C=C/c1ccc(C#N)cc1

- 1: C1-N2-C4-C5 -151°; C4-C5-C6-C7 180°; C6-C7-C8-C9 -180°; C8-C9-C10-C11 -178°, 0.00
- 2: C1-N2-C4-C5 -6°; C4-C5-C6-C7 23°; C6-C7-C8-C9 178°; C8-C9-C10-C11 -8°, 12.33
- 3: C1-N2-C4-C5 -151°; C4-C5-C6-C7 178°; C6-C7-C8-C9 -25°; C8-C9-C10-C11 166°, 14.25
- 4: C1-N2-C4-C5 -153°; C4-C5-C6-C7 180°; C6-C7-C8-C9 -12°; C8-C9-C10-C11 -3°, 14.45
- 5: C1-N2-C4-C5 10°; C4-C5-C6-C7 17°; C6-C7-C8-C9 -178°; C8-C9-C10-C11 -171°, 15.13

### C#C[C@@]1(SCC[P@@](C)c2nc(OC(F)(F)F)no2)C[C@@H](C)OCN1

- 1: C2-C3-S4-C5 -57°; C3-S4-C5-C6 169°; S4-C5-C6-P7 -66°; C5-C6-P7-C8 -28°; C6-P7-C9-N10 52°; C2 on C3 axial; S4 on C3 equatorial; C21 on C20 axial, 0.00
- 2: C2-C3-S4-C5 -43°; C3-S4-C5-C6 -67°; S4-C5-C6-P7 179°; C5-C6-P7-C8 78°; C6-P7-C9-N10 -133°; C2 on C3 axial; S4 on C3 equatorial; C21 on C20 axial, 3.30
- 3: C2-C3-S4-C5 -50°; C3-S4-C5-C6 98°; S4-C5-C6-P7 59°; C5-C6-P7-C8 178°; C6-P7-C9-N10 140°; C2 on C3 axial; S4 on C3 equatorial; C21 on C20 axial, 3.72
- 4: C2-C3-S4-C5 81°; C3-S4-C5-C6 -71°; S4-C5-C6-P7 -169°; C5-C6-P7-C8 176°; C6-P7-C9-N10 35°; C2 on C3 axial; S4 on C3 equatorial; C21 on C20 axial, 7.32
- 5: C2-C3-S4-C5 -57°; C3-S4-C5-C6 -130°; S4-C5-C6-P7 70°; C5-C6-P7-C8 178°; C6-P7-C9-N10 134°, 11.25

### C#C[C@@]1(SCC[P@](C)c2nc(OC(F)(F)F)no2)C[C@@H](C)OCN1

- 1: C2-C3-S4-C5 -40°; C3-S4-C5-C6 -65°; S4-C5-C6-P7 -179°; C5-C6-P7-C8 46°; C6-P7-C9-N10 113°; C2 on C3 axial; S4 on C3 equatorial; C21 on C20 axial, 0.00
- 2: C2-C3-S4-C5 -47°; C3-S4-C5-C6 -76°; S4-C5-C6-P7 -79°; C5-C6-P7-C8 171°; C6-P7-C9-N10 -118°; C2 on C3 axial; S4 on C3 equatorial; C21 on C20 axial, 6.95
- 3: C2-C3-S4-C5 -56°; C3-S4-C5-C6 -90°; S4-C5-C6-P7 -60°; C5-C6-P7-C8 -171°; C6-P7-C9-N10 39°; hydrogen bond N24-H···N10 2.17 Å, 8.72
- 4: C2-C3-S4-C5 -82°; C3-S4-C5-C6 67°; S4-C5-C6-P7 -167°; C5-C6-P7-C8 174°; C6-P7-C9-N10 95°; C2 on C3 axial; S4 on C3 equatorial; C21 on C20 axial, 9.00
- 5: C2-C3-S4-C5 -55°; C3-S4-C5-C6 177°; S4-C5-C6-P7 -78°; C5-C6-P7-C8 59°; C6-P7-C9-N10 130°; C2 on C3 axial; S4 on C3 equatorial; C21 on C20 axial, 12.87